Calculated enthalpies of isomers (isolated molecules, 298.15 K):

**C8H11ClS (±1.9 kJ/mol)**

isomer: relative enthalpy (kJ/mol)
C=CC[C@H](C=C)S/C=C\Cl: 180
C=C[C@H](S/C=C\Cl)C(=C)C: 166
C=CC(C=C)S/C=C\CCl: 178
CC(C)(C)c1ccc(Cl)s1: 0
CS/C=C/C=C/C=C/CCl: 130
C=C[C@H](Cl)S/C=C/C1CC1: 204

**C6H4N2O4 (±2 kJ/mol)**

O=C(O)c1ncccc1[N+](=O)[O-]: 329
O=C(O)c1ccc(C(=O)O)nn1: 76
O=C(O)c1ccnc(C(=O)O)n1: 0
O=Cc1nncc(C(=O)O)c1O: 145
O=C(O)c1cnc(C(=O)O)nc1: 7

**C10H9BrO (±2 kJ/mol)**

C=Cc1cccc(C(=O)CBr)c1: 12
O=C(/C=C/Br)Cc1ccccc1: 22
C=CCC(=O)c1cccc(Br)c1: 22
COc1ccc(C#CCBr)cc1: 156
CC(=O)c1cccc(/C=C/Br)c1: 0
COc1ccc(C=C=CBr)cc1: 156

**C13H24N2 (±3 kJ/mol)**

C1CNC[C@H]2[C@H](C1)CC[C@H]1CCNC[C@H]12: 14
C=CN1CCC[C@H]2CCCC[C@]21N(C)C: 90
C1C[C@H]2CCNCC[C@]23CCCN[C@H]3C1: 11
C1CC[C@H]2[C@H](C1)CCN[C@H]1CCNC[C@H]21: 13
C1C[C@H]2CCNC[C@@H]2[C@H]2CCNC[C@H]2C1: 13
C1CC[C@H]2NCC[C@@H]3CCCC[C@@]32NC1: 0

**C8H12O4 (±0.9 kJ/mol)**

O=C(O)[C@H]1CCC(=O)[C@H](CO)C1: 0
O=C(O)[C@H]1CCC(=O)[C@@H](CO)C1: 1

**C14H16O (±3 kJ/mol)**

CC#CC[C@H](CC=O)c1ccc(C)cc1: 123
C=CCC(=O)/C=C/CCc1ccccc1: 73
Cc1ccc(CCCc2ccco2)cc1: 0
C=C[C@H](O/C=C\c1ccccc1)C(=C)C: 148
CC#CC[C@H](CC=O)Cc1ccccc1: 124
O=C(/C=C/CC1CC1)Cc1ccccc1: 97
C=CC[C@H](C=C)O/C=C\c1ccccc1: 159
O=C(/C=C/Cc1ccccc1)CC1CC1: 99

**C9H18O (±1.9 kJ/mol)**

OCCCCCCC1CC1: 118
CC(C)[C@H]1CCC[C@@H](C)O1: 0
CC(C)(C)CC(C)(C)C=O: 19
CC(C)[C@H]1CCCCCO1: 40

**C6H9F3N2O3 (±3 kJ/mol)**

CC(=O)NCC(=N)OCOC(F)(F)F: 104
COC(=O)CNC(=O)NCC(F)(F)F: 29
CC(=O)OCNC(=O)NCC(F)(F)F: 0
CC(=O)NCNC(=O)OCC(F)(F)F: 4